Tautomeric equilibria (calculated, isolated molecules, 298.15 K, machine-learned potential, ±0.6 kcal/mol)

| tautomer A | tautomer B | ΔH (A to B) (kcal/mol) | ΔG (A to B) (kcal/mol) |
| --- | --- | --- | --- |
| COC(O)=C1CCCC1N | COC(=O)C1CCCC1N | -20.8 | -21.5 |
| C=CCC1=C(O)N=C(O)C1[Si](C)(C)C | C=CCC1C(=O)NC(=O)C1[Si](C)(C)C | -31.4 | -31.2 |
| C=CCC1C(O)=NC(O)=C1[Si](C)(C)C | C=CCC1C(=O)NC(=O)C1[Si](C)(C)C | -31.4 | -31.3 |
| C=CCC1C(=O)NC(O)=C1[Si](C)(C)C | C=CCC1C(=O)NC(=O)C1[Si](C)(C)C | -21.6 | -21.6 |
| C=CCc1c(O)[nH]c(O)c1[Si](C)(C)C | C=CCC1C(=O)NC(=O)C1[Si](C)(C)C | -34.2 | -33.9 |
| COC(=O)c1nc(N=C(C)O)co1 | COC(=O)c1nc(NC(C)=O)co1 | -7.0 | -7.8 |
| C=C(O)Nc1coc(C(=O)OC)n1 | COC(=O)c1nc(NC(C)=O)co1 | -25.8 | -26.1 |
| C=C(O)N=C(S)C[SiH3] | CC(=O)NC(=S)C[SiH3] | -26.1 | -26.2 |
| C=C(O)NC(S)=C[SiH3] | CC(=O)NC(=S)C[SiH3] | -33.7 | -33.5 |
| CC(O)=NC(S)=C[SiH3] | CC(=O)NC(=S)C[SiH3] | -19.4 | -19.3 |
| CC(O)=NC(=S)C[SiH3] | CC(=O)NC(=S)C[SiH3] | -8.5 | -8.5 |
| NC(N=C(O)c1ccccc1)[N+](=O)[O-] | NC(NC(=O)c1ccccc1)[N+](=O)[O-] | -8.7 | -9.1 |
| NC(N=C(O)c1ccccc1)=[N+]([O-])O | NC(NC(=O)c1ccccc1)[N+](=O)[O-] | -10.4 | -10.9 |
| NC(NC(=O)c1ccccc1)=[N+]([O-])O | NC(NC(=O)c1ccccc1)[N+](=O)[O-] | -7.2 | -6.8 |
| OC(=Cn1nccn1)c1nnon1 | O=C(Cn1nccn1)c1nnon1 | 2.2 | 1.2 |